Electron affinities of radicals, calculated (isolated molecules, 298.15 K, ±0.6 kcal/mol):

| radical | anion | electron affinity (kcal/mol) |
| --- | --- | --- |
| [O]C(=O)C(NBr)c1ccc(F)cc1 | O=C([O-])C(NBr)c1ccc(F)cc1 | 99.1 |